**Conformers (computed, gas phase, atoms numbered as in the SMILES, hydrogens last, ±0.4 kJ/mol)**

C[C@@H](c1ncn[nH]1)[C@H]1CCCc2ncnnc2C1

conformer: shape | energy above the lowest (kJ/mol)
- 1: C1-C2-C3-N4 36°; C1-C2-C8-C9 60°; hydrogen bond N7-H···N16 2.20 Å | 0.0
- 2: C1-C2-C3-N4 -163°; C1-C2-C8-C9 159° | 4.2
- 3: C1-C2-C3-N4 57°; C1-C2-C8-C9 175° | 5.3
- 4: C1-C2-C3-N4 37°; C1-C2-C8-C9 -57° | 6.3
- 5: C1-C2-C3-N4 178°; C1-C2-C8-C9 -63° | 6.6

C[C@@H](c1ncn[nH]1)n1cc(C=O)nn1

- 1: C1-C2-C3-N4 -93°; C1-C2-N8-C9 110°; C9-C10-C11-O12 -1°; hydrogen bond N7-H···N14 2.28 Å | 0.0
- 2: C1-C2-C3-N4 -15°; C1-C2-N8-C9 -11°; C9-C10-C11-O12 1° | 1.0
- 3: C1-C2-C3-N4 38°; C1-C2-N8-C9 -65°; C9-C10-C11-O12 1° | 6.5

C[C@@H](c1ncnc2ccccc12)[C@@H]1C[C@@H](Cc2cnccn2)CN1

- 1: C1-C2-C3-N4 53°; C1-C2-C13-C14 178°; C14-C15-C16-C17 -65°; C15-C16-C17-C18 110° | 0.0
- 2: C1-C2-C3-N4 88°; C1-C2-C13-C14 -180°; C14-C15-C16-C17 49°; C15-C16-C17-C18 -98° | 3.8
- 3: C1-C2-C3-N4 93°; C1-C2-C13-C14 177°; C14-C15-C16-C17 -66°; C15-C16-C17-C18 109° | 4.0
- 4: C1-C2-C3-N4 98°; C1-C2-C13-C14 72°; C14-C15-C16-C17 179°; C15-C16-C17-C18 86° | 5.5
- 5: C1-C2-C3-N4 77°; C1-C2-C13-C14 176°; C14-C15-C16-C17 179°; C15-C16-C17-C18 81° | 5.8

C[C@@H](c1ncnc2ccccc12)[C@@H]1C[C@H](Cc2cnccn2)CN1

- 1: C1-C2-C3-N4 35°; C1-C2-C13-C14 -62°; C14-C15-C16-C17 -52°; C15-C16-C17-C18 115° | 0.0
- 2: C1-C2-C3-N4 91°; C1-C2-C13-C14 178°; C14-C15-C16-C17 54°; C15-C16-C17-C18 84° | 1.6
- 3: C1-C2-C3-N4 32°; C1-C2-C13-C14 -66°; C14-C15-C16-C17 -62°; C15-C16-C17-C18 99° | 4.2
- 4: C1-C2-C3-N4 36°; C1-C2-C13-C14 -63°; C14-C15-C16-C17 62°; C15-C16-C17-C18 -106° | 7.9
- 5: C1-C2-C3-N4 60°; C1-C2-C13-C14 -179°; C14-C15-C16-C17 60°; C15-C16-C17-C18 81° | 10.5

C[C@@H](c1ncnc2ccccc12)[C@H]1C[C@H](Cc2cnccn2)CN1

- 1: C1-C2-C3-N4 46°; C1-C2-C13-C14 179°; C14-C15-C16-C17 66°; C15-C16-C17-C18 -107°; hydrogen bond N24-H···N4 2.24 Å | 0.0
- 2: C1-C2-C3-N4 97°; C1-C2-C13-C14 65°; C14-C15-C16-C17 178°; C15-C16-C17-C18 110° | 1.8
- 3: C1-C2-C3-N4 97°; C1-C2-C13-C14 66°; C14-C15-C16-C17 64°; C15-C16-C17-C18 80° | 2.6
- 4: C1-C2-C3-N4 96°; C1-C2-C13-C14 65°; C14-C15-C16-C17 178°; C15-C16-C17-C18 -92° | 3.5
- 5: C1-C2-C3-N4 102°; C1-C2-C13-C14 -47°; C14-C15-C16-C17 -178°; C15-C16-C17-C18 109° | 10.5

C[C@@H](c1ncncn1)[C@@H](CO)c1nnn[nH]1

- 1: C1-C2-C3-N4 -71°; C1-C2-C9-C10 52°; C2-C9-C10-O11 53°; C9-C10-O11-H26 65°; C2-C9-C12-N13 -94°; hydrogen bond O11-H···N13 2.12 Å | 0.0
- 2: C1-C2-C3-N4 -122°; C1-C2-C9-C10 -178°; C2-C9-C10-O11 -163°; C9-C10-O11-H26 -43°; C2-C9-C12-N13 157°; hydrogen bond O11-H···N13 2.22 Å; hydrogen bond N16-H···N8 1.98 Å | 6.7
- 3: C1-C2-C3-N4 54°; C1-C2-C9-C10 58°; C2-C9-C10-O11 58°; C9-C10-O11-H26 -179°; C2-C9-C12-N13 98°; hydrogen bond N16-H···O11 2.27 Å | 7.7
- 4: C1-C2-C3-N4 9°; C1-C2-C9-C10 -56°; C2-C9-C10-O11 -171°; C9-C10-O11-H26 176°; C2-C9-C12-N13 16°; hydrogen bond N16-H···O11 2.17 Å | 11.2
- 5: C1-C2-C3-N4 55°; C1-C2-C9-C10 -178°; C2-C9-C10-O11 72°; C9-C10-O11-H26 -176°; C2-C9-C12-N13 96°; hydrogen bond N16-H···O11 2.26 Å | 12.0